**Calculated bonds broken and formed (gas phase, 298.15 K, bond dissociation enthalpies in kJ/mol, machine-learned potential, ±3 kJ/mol)**

C#CC1CCC(Br)CC1(C(C)=O)C(C)C + C → CC + C#CC1CCC(Br)CC1(CC)C(C)=O; broken C-C in C#CC1CCC(Br)CC1(C(C)=O)C(C)C 356, C-H in C 438; formed C-C in CC 377, C-H in C#CC1CCC(Br)CC1(CC)C(C)=O 405; ΔH 794 - 782 = 12 kJ/mol